Calculated positions (bohr), relaxed molecules. Atoms in the order of the SMILES, hydrogens last

OC[C@@H](C[C@H]1CO1)c1ccco1:

atom x y z
O1 4.505 -2.686 1.271
C2 3.424 -0.303 0.744
C3 1.349 -0.464 -1.277
C4 -0.631 -2.494 -0.643
C5 -1.702 -2.326 1.980
C6 -2.431 -4.609 3.350
O7 -0.124 -3.329 3.965
C8 0.230 2.074 -1.748
C9 0.182 3.606 -3.803
C10 -1.169 5.839 -3.077
C11 -1.835 5.495 -0.634
O12 -1.004 3.214 0.218
H13 3.365 -3.523 2.417
H14 4.935 0.912 0.050
H15 2.657 0.555 2.457
H16 2.247 -1.026 -3.047
H17 -2.180 -2.375 -2.001
H18 0.244 -4.348 -0.858
H19 -2.607 -0.568 2.499
H20 -2.183 -6.426 2.445
H21 -3.866 -4.513 4.802
H22 1.011 3.194 -5.613
H23 -1.574 7.469 -4.219
H24 -2.846 6.628 0.713

Aromatic bonds: C8:C9, C8:O12, C9:C10, C10:C11, C11:O12

Angles: O1–C2–C3 112°, C2–C3–C4 112°, C2–C3–C8 111°, C4–C3–C8 113°, C3–C4–C5 115°, C4–C5–C6 121°, C4–C5–O7 116°, C6–C5–O7 59°, C5–C6–O7 60°, C5–O7–C6 61°, C3–C8–C9 133°, C3–C8–O12 117°, C9–C8–O12 110°, C8–C9–C10 107°, C9–C10–C11 106°, C10–C11–O12 111°, C8–O12–C11 107°

C3 [C@@H]: H16, C4, C8 clockwise seen from C2

CN(/C=C\S)CC1CC1:

atom x y z
C1 0.589 -0.633 4.454
N2 -0.097 0.151 1.894
C3 1.431 2.167 1.025
C4 1.064 4.574 1.702
S5 -1.406 5.661 3.609
C6 -0.135 -1.984 0.157
C7 -1.471 -1.385 -2.273
C8 -0.033 -0.349 -4.490
C9 -0.983 -3.025 -4.537
H10 0.571 1.000 5.701
H11 -0.792 -2.000 5.132
H12 2.472 -1.499 4.525
H13 2.980 1.712 -0.244
H14 2.346 6.025 1.059
H15 -2.700 3.485 3.503
H16 -1.107 -3.530 1.117
H17 1.797 -2.645 -0.265
H18 -3.381 -0.698 -2.035
H19 -0.965 1.026 -5.673
H20 1.976 -0.071 -4.272
H21 -2.554 -3.472 -5.759
H22 0.397 -4.515 -4.331

Double bond: C3=C4

Angles: C1–N2–C3 112°, C1–N2–C6 112°, C3–N2–C6 113°, N2–C3–C4 123°, C3–C4–S5 125°, N2–C6–C7 113°, C6–C7–C8 120°, C6–C7–C9 119°, C8–C7–C9 60°, C7–C8–C9 60°, C7–C9–C8 60°

C3=C4 Z: N2 and S5 on the same side

COCC(OC)(OC)c1ccc(C)cc1:

atom x y z
C1 0.378 6.589 -2.433
O2 -0.711 4.404 -1.375
C3 0.468 3.751 0.908
C4 -0.618 1.241 1.836
O5 -3.258 1.258 1.996
C6 -4.301 3.332 3.334
O7 0.509 0.958 4.237
C8 -0.316 -1.204 5.593
C9 0.096 -0.889 0.057
C10 2.545 -1.852 0.128
C11 3.281 -3.750 -1.531
C12 1.594 -4.722 -3.308
C13 2.373 -6.818 -5.059
C14 -0.843 -3.729 -3.380
C15 -1.593 -1.834 -1.720
H16 2.381 6.294 -2.850
H17 0.199 8.208 -1.157
H18 -0.625 6.988 -4.177
H19 2.507 3.509 0.658
H20 0.169 5.207 2.349
H21 -6.275 2.872 3.653
H22 -4.182 5.062 2.219
H23 -3.361 3.605 5.148
H24 -0.019 -2.931 4.509
H25 -2.313 -1.058 6.080
H26 0.809 -1.266 7.307
H27 3.868 -1.126 1.506
H28 5.189 -4.483 -1.447
H29 1.979 -8.659 -4.218
H30 4.386 -6.737 -5.467
H31 1.346 -6.715 -6.840
H32 -2.175 -4.442 -4.759
H33 -3.483 -1.073 -1.803

Aromatic bonds: C9:C10, C9:C15, C10:C11, C11:C12, C12:C14, C14:C15

Angles: C1–O2–C3 111°, O2–C3–C4 109°, C3–C4–O5 113°, C3–C4–O7 103°, C3–C4–C9 111°, O5–C4–O7 112°, O5–C4–C9 107°, O7–C4–C9 112°, C4–O5–C6 115°, C4–O7–C8 114°, C4–C9–C10 119°, C4–C9–C15 122°, C10–C9–C15 119°, C9–C10–C11 121°, C10–C11–C12 121°, C11–C12–C13 121°, C11–C12–C14 118°, C13–C12–C14 121°, C12–C14–C15 121°, C9–C15–C14 120°

O=C(O)CCCc1cccs1:

atom x y z
O1 -2.974 1.446 -4.589
C2 -0.896 0.522 -4.489
O3 -0.212 -1.456 -5.944
C4 1.239 1.385 -2.826
C5 0.435 3.336 -0.879
C6 -1.378 2.281 1.118
C7 -0.351 0.025 2.478
C8 -1.194 -2.414 2.379
C9 0.289 -4.114 3.848
C10 2.247 -2.931 5.034
S11 2.290 0.240 4.373
H12 -1.665 -1.858 -6.972
H13 2.694 2.146 -4.076
H14 2.064 -0.281 -1.932
H15 2.128 4.058 0.051
H16 -0.473 4.922 -1.827
H17 -3.144 1.729 0.211
H18 -1.831 3.778 2.463
H19 -2.832 -2.965 1.291
H20 -0.085 -6.111 4.018
H21 3.650 -3.742 6.265

Double bond: O1=C2
Aromatic bonds: C7:C8, C7:S11, C8:C9, C9:C10, C10:S11

Angles: O1–C2–O3 122°, O1–C2–C4 126°, O3–C2–C4 112°, C2–C4–C5 113°, C4–C5–C6 113°, C5–C6–C7 113°, C6–C7–C8 128°, C6–C7–S11 121°, C8–C7–S11 110°, C7–C8–C9 113°, C8–C9–C10 112°, C9–C10–S11 111°, C7–S11–C10 92°